**Electron affinities of radicals (computed, gas phase, 298.15 K, ±2 kJ/mol)**

radical: anion; electron affinity (kJ/mol)
COc1cccc(C(=O)OCC[O])c1: COc1cccc(C(=O)OCC[O-])c1; 213
[CH2]C(=O)Nc1cc2cccc(C(C)=O)c2[nH]1: [CH2-]C(=O)Nc1cc2cccc(C(C)=O)c2[nH]1; 236
CC(=O)[N]c1cc2cccc(C(C)=O)c2[nH]1: CC(=O)[N-]c1cc2cccc(C(C)=O)c2[nH]1; 271
CC(=O)NC1=Cc2cccc(C(C)=O)c2[N]1: CC(=O)Nc1cc2cccc(C(C)=O)c2[n-]1; 286
CC(C)c1cc(C([NH])=O)no1: CC(C)c1cc(C([NH-])=O)no1; 308
[C]#CCc1ccc(CC=C)o1: [C-]#CCc1ccc(CC=C)o1; 299
CC(C)c1nc([NH])c[nH]1: CC(C)c1nc([NH-])c[nH]1; 85
CC(C)C1=NC(N)=C[N]1: CC(C)c1nc(N)c[n-]1; 182
CC12[N]CCC1CNCC2Cl: CC12[N-]CCC1CNCC2Cl; 118
CC12NCCC1C[N]CC2Cl: CC12NCCC1C[N-]CC2Cl; 133
C=C[C](CC(C)C=C)S(C)(=O)=O: C=C[C-](CC(C)C=C)S(C)(=O)=O; 202